Computed proton affinities (isolated molecules, 298.15 K, from a machine-learned potential, ±0.02 eV)

O=S(=O)(c1ccccc1)c1cccs1

ion formed: atom | proton affinity (eV)
- O=S(=[OH+])(c1ccccc1)c1cccs1: O | 8.639

C=CC(COC)SC=CC(=O)OC

- C=CC(COC)SC=CC(=[OH+])OC: O | 9.275
- C=CC(COC)[SH+]C=CC(=O)OC: S | 8.996
- C=CC(C[OH+]C)SC=CC(=O)OC: O | 8.571

CC(=O)CC(O)C[N+](=O)[O-]

- CC(=[OH+])CC(O)C[N+](=O)[O-]: O | 8.797

COC(=O)C=Cc1ccncc1

- COC(=O)C=Cc1cc[nH+]cc1: N | 9.716
- COC(=[OH+])C=Cc1ccncc1: O | 8.696
- C[OH+]C(=O)C=Cc1ccncc1: O | 7.806

C=CCC(CC=C)=NO

- C=CCC(CC=C)=[NH+]O: N | 9.294
- C=CCC(CC=C)=N[OH2+]: O | 8.286

CC(C)(C)CC(C=O)CO

- CC(C)(C)CC(C=[OH+])CO: O | 8.738